Computed deprotonation enthalpies (gas phase, 298.15 K, from a machine-learned potential, ±0.02 eV)

OCc1cccnc1O

| ion formed | atom | deprotonation enthalpy (eV) |
| --- | --- | --- |
| [O-]c1ncccc1CO | O | 14.919 |

OCc1ncccc1S

| ion formed | atom | deprotonation enthalpy (eV) |
| --- | --- | --- |
| OCc1ncccc1[S-] | S | 14.246 |

Oc1cccnc1O

| ion formed | atom | deprotonation enthalpy (eV) |
| --- | --- | --- |
| [O-]c1cccnc1O | O | 14.650 |
| [O-]c1ncccc1O | O | 14.655 |

Oc1cccnc1S

| ion formed | atom | deprotonation enthalpy (eV) |
| --- | --- | --- |
| Oc1cccnc1[S-] | S | 14.145 |
| [O-]c1cccnc1S | O | 14.482 |

Oc1ncccc1Br

| ion formed | atom | deprotonation enthalpy (eV) |
| --- | --- | --- |
| [O-]c1ncccc1Br | O | 14.714 |

Sc1cccnc1S

| ion formed | atom | deprotonation enthalpy (eV) |
| --- | --- | --- |
| [S-]c1cccnc1S | S | 14.171 |
| [S-]c1ncccc1S | S | 14.291 |

C#Cc1cnc(C)nc1

| ion formed | atom | deprotonation enthalpy (eV) |
| --- | --- | --- |
| [C-]#Cc1cnc(C)nc1 | C | 15.774 |